Calculated bond dissociation enthalpies (isolated molecules, 298.15 K, ±0.02 eV)

COP(=O)(OC)OCC(C)C:

| bond | radicals formed | bond dissociation enthalpy (eV) |
| --- | --- | --- |
| C-C | [CH2]OP(=O)(OC)OC + isopropyl radical (C[CH]C) | 3.880 |
| C-C | C[CH]COP(=O)(OC)OC + methyl radical ([CH3]) | 3.885 |
| C-O | methyl radical ([CH3]) + COP([O])(=O)OCC(C)C | 3.891 |
| C-O | COP([O])(=O)OC + [CH2]C(C)C | 4.035 |
| C-H | COP(=O)(OC)OC[C](C)C + hydrogen atom ([H]) | 4.231 |
| C-H | COP(=O)(OC)O[CH]C(C)C + hydrogen atom ([H]) | 4.307 |
| C-H | [CH2]OP(=O)(OC)OCC(C)C + hydrogen atom ([H]) | 4.323 |
| C-H | [CH2]C(C)COP(=O)(OC)OC + hydrogen atom ([H]) | 4.419 |
| O-P | methoxy radical (C[O]) + CO[P](=O)OCC(C)C | 4.895 |
| O-P | CO[P](=O)OC + CC(C)C[O] | 4.904 |

COP(=O)(OC)OCC(F)F:

| bond | radicals formed | bond dissociation enthalpy (eV) |
| --- | --- | --- |
| C-O | methyl radical ([CH3]) + COP([O])(=O)OCC(F)F | 3.964 |
| C-O | COP([O])(=O)OC + [CH2]C(F)F | 3.990 |
| C-C | [CH2]OP(=O)(OC)OC + F[CH]F | 4.081 |
| C-H | [CH2]OP(=O)(OC)OCC(F)F + hydrogen atom ([H]) | 4.373 |
| C-H | COP(=O)(OC)O[CH]C(F)F + hydrogen atom ([H]) | 4.377 |
| C-H | COP(=O)(OC)OC[C](F)F + hydrogen atom ([H]) | 4.485 |
| O-P | CO[P](=O)OC + [O]CC(F)F | 4.929 |
| O-P | methoxy radical (C[O]) + CO[P](=O)OCC(F)F | 4.948 |
| C-F | COP(=O)(OC)OC[CH]F + fluorine atom ([F]) | 5.211 |

COP(=O)(OC)OCC=O:

| bond | radicals formed | bond dissociation enthalpy (eV) |
| --- | --- | --- |
| C-C | [CH2]OP(=O)(OC)OC + formyl radical ([CH]=O) | 3.554 |
| C-O | COP([O])(=O)OC + [CH2]C=O | 3.595 |
| C-H | COP(=O)(OC)O[CH]C=O + hydrogen atom ([H]) | 3.836 |
| C-H | COP(=O)(OC)OC[C]=O + hydrogen atom ([H]) | 3.899 |
| C-O | methyl radical ([CH3]) + COP([O])(=O)OCC=O | 4.011 |
| C-H | [CH2]OP(=O)(OC)OCC=O + hydrogen atom ([H]) | 4.341 |
| O-P | CO[P](=O)OC + [O]CC=O | 4.906 |
| O-P | methoxy radical (C[O]) + CO[P](=O)OCC=O | 4.937 |

COP(=O)(OC)OCCC#N:

| bond | radicals formed | bond dissociation enthalpy (eV) |
| --- | --- | --- |
| C-C | [CH2]OP(=O)(OC)OC + [CH2]C#N | 3.647 |
| C-O | methyl radical ([CH3]) + COP([O])(=O)OCCC#N | 4.009 |
| C-O | COP([O])(=O)OC + [CH2]CC#N | 4.047 |
| C-H | COP(=O)(OC)OC[CH]C#N + hydrogen atom ([H]) | 4.147 |
| C-H | COP(=O)(OC)O[CH]CC#N + hydrogen atom ([H]) | 4.323 |
| C-H | [CH2]OP(=O)(OC)OCCC#N + hydrogen atom ([H]) | 4.362 |
| O-P | methoxy radical (C[O]) + CO[P](=O)OCCC#N | 4.938 |
| O-P | CO[P](=O)OC + N#CCC[O] | 4.949 |
| C-C | [CH2]COP(=O)(OC)OC + [C]#N | 5.301 |

COP(=O)(OC)OCCCl:

| bond | radicals formed | bond dissociation enthalpy (eV) |
| --- | --- | --- |
| C-Cl | [CH2]COP(=O)(OC)OC + chlorine atom ([Cl]) | 3.708 |
| C-C | [CH2]OP(=O)(OC)OC + [CH2]Cl | 3.854 |
| C-O | methyl radical ([CH3]) + COP([O])(=O)OCCCl | 3.946 |
| C-O | COP([O])(=O)OC + [CH2]CCl | 3.958 |
| C-H | COP(=O)(OC)O[CH]CCl + hydrogen atom ([H]) | 4.216 |
| C-H | COP(=O)(OC)OC[CH]Cl + hydrogen atom ([H]) | 4.272 |
| C-H | [CH2]OP(=O)(OC)OCCCl + hydrogen atom ([H]) | 4.341 |
| O-P | CO[P](=O)OC + [O]CCCl | 4.904 |
| O-P | methoxy radical (C[O]) + CO[P](=O)OCCCl | 4.945 |

COP(=O)(OC)OCCF:

| bond | radicals formed | bond dissociation enthalpy (eV) |
| --- | --- | --- |
| C-C | [CH2]OP(=O)(OC)OC + [CH2]F | 3.983 |
| C-O | methyl radical ([CH3]) + COP([O])(=O)OCCF | 3.984 |
| C-O | COP([O])(=O)OC + [CH2]CF | 3.992 |
| C-H | COP(=O)(OC)O[CH]CF + hydrogen atom ([H]) | 4.254 |
| C-H | COP(=O)(OC)OC[CH]F + hydrogen atom ([H]) | 4.332 |
| C-H | [CH2]OP(=O)(OC)OCCF + hydrogen atom ([H]) | 4.353 |
| O-P | methoxy radical (C[O]) + CO[P](=O)OCCF | 4.905 |
| C-F | [CH2]COP(=O)(OC)OC + fluorine atom ([F]) | 4.914 |
| O-P | CO[P](=O)OC + [O]CCF | 4.931 |